Calculated enthalpies of homolysis (isolated molecules, 298.15 K, from a machine-learned potential, ±0.02 eV):

CN(C)CC(O)CC#N

bond	radicals formed	enthalpy of homolysis (eV)
C-N	methyl radical, [CH3] + C[N]CC(O)CC#N	3.395
C-C	CN(C)C[CH]O + [CH2]C#N	3.450
C-C	[CH2]N(C)C + N#CC[CH]O	3.570
C-N	C[N]C + [CH2]C(O)CC#N	3.594
C-H	CN(C)C[C](O)CC#N + hydrogen atom, [H]	4.051
C-H	CN(C)[CH]C(O)CC#N + hydrogen atom, [H]	4.052
C-H	[CH2]N(C)CC(O)CC#N + hydrogen atom, [H]	4.073
C-H	CN(C)CC(O)[CH]C#N + hydrogen atom, [H]	4.088
C-O	CN(C)C[CH]CC#N + hydroxyl radical, [OH]	4.268
O-H	CN(C)CC([O])CC#N + hydrogen atom, [H]	4.555
C-C	[CH2]C(O)CN(C)C + [C]#N	5.303

CN(C)CC(O)CC(C)(C)C

bond	radicals formed	enthalpy of homolysis (eV)
C-N	methyl radical, [CH3] + C[N]CC(O)CC(C)(C)C	3.406
C-C	[CH2]N(C)C + CC(C)(C)C[CH]O	3.462
C-N	C[N]C + [CH2]C(O)CC(C)(C)C	3.595
C-C	CN(C)C[CH]O + [CH2]C(C)(C)C	3.664
C-C	C[C](C)CC(O)CN(C)C + methyl radical, [CH3]	3.724
C-C	[CH2]C(O)CN(C)C + tert-butyl radical, C[C](C)C	3.744
C-H	CN(C)C[C](O)CC(C)(C)C + hydrogen atom, [H]	3.955
C-H	[CH2]N(C)CC(O)CC(C)(C)C + hydrogen atom, [H]	4.052
C-H	CN(C)[CH]C(O)CC(C)(C)C + hydrogen atom, [H]	4.098
C-O	CN(C)C[CH]CC(C)(C)C + hydroxyl radical, [OH]	4.185
C-H	CN(C)CC(O)[CH]C(C)(C)C + hydrogen atom, [H]	4.326
C-H	[CH2]C(C)(C)CC(O)CN(C)C + hydrogen atom, [H]	4.450
O-H	CN(C)CC([O])CC(C)(C)C + hydrogen atom, [H]	4.526

CN(C)CC(O)CC(N)=O

bond	radicals formed	enthalpy of homolysis (eV)
C-N	methyl radical, [CH3] + C[N]CC(O)CC(N)=O	3.400
C-C	[CH2]N(C)C + NC(=O)C[CH]O	3.435
C-N	C[N]C + [CH2]C(O)CC(N)=O	3.552
C-C	CN(C)C[CH]O + [CH2]C(N)=O	3.662
C-C	[CH2]C(O)CN(C)C + N[C]=O	3.920
C-H	CN(C)C[C](O)CC(N)=O + hydrogen atom, [H]	4.013
C-H	[CH2]N(C)CC(O)CC(N)=O + hydrogen atom, [H]	4.075
C-H	CN(C)[CH]C(O)CC(N)=O + hydrogen atom, [H]	4.094
C-O	CN(C)C[CH]CC(N)=O + hydroxyl radical, [OH]	4.192
C-H	CN(C)CC(O)[CH]C(N)=O + hydrogen atom, [H]	4.202
C-N	CN(C)CC(O)C[C]=O + amino radical, [NH2]	4.373
O-H	CN(C)CC([O])CC(N)=O + hydrogen atom, [H]	4.693
N-H	CN(C)CC(O)CC([NH])=O + hydrogen atom, [H]	4.923

CN(C)CC(O)CCN

bond	radicals formed	enthalpy of homolysis (eV)
C-C	[CH2]N(C)C + NCC[CH]O	3.311
C-N	methyl radical, [CH3] + C[N]CC(O)CCN	3.342
C-N	C[N]C + [CH2]C(O)CCN	3.467
C-C	[CH2]C(O)CN(C)C + [CH2]N	3.620
C-N	[CH2]CC(O)CN(C)C + amino radical, [NH2]	3.721
C-C	CN(C)C[CH]O + [CH2]CN	3.727
C-H	CN(C)CC(O)C[CH]N + hydrogen atom, [H]	3.928
C-H	CN(C)C[C](O)CCN + hydrogen atom, [H]	3.996
C-H	CN(C)[CH]C(O)CCN + hydrogen atom, [H]	4.034
C-H	[CH2]N(C)CC(O)CCN + hydrogen atom, [H]	4.186
C-O	CN(C)C[CH]CCN + hydroxyl radical, [OH]	4.238
N-H	CN(C)CC(O)CC[NH] + hydrogen atom, [H]	4.318
C-H	CN(C)CC(O)[CH]CN + hydrogen atom, [H]	4.354
O-H	CN(C)CC([O])CCN + hydrogen atom, [H]	4.652

CN(C)CC(O)CS(C)(=O)=O

bond	radicals formed	enthalpy of homolysis (eV)
C-S	CN(C)CC(O)C[S](=O)=O + methyl radical, [CH3]	3.171
C-S	[CH2]C(O)CN(C)C + C[S](=O)=O	3.227
C-C	[CH2]N(C)C + CS(=O)(=O)C[CH]O	3.376
C-N	methyl radical, [CH3] + C[N]CC(O)CS(C)(=O)=O	3.448
C-N	C[N]C + [CH2]C(O)CS(C)(=O)=O	3.586
C-C	CN(C)C[CH]O + [CH2]S(C)(=O)=O	3.902
C-H	CN(C)C[C](O)CS(C)(=O)=O + hydrogen atom, [H]	3.918
C-H	[CH2]N(C)CC(O)CS(C)(=O)=O + hydrogen atom, [H]	4.072
C-H	CN(C)[CH]C(O)CS(C)(=O)=O + hydrogen atom, [H]	4.090
C-O	CN(C)C[CH]CS(C)(=O)=O + hydroxyl radical, [OH]	4.199
C-H	CN(C)CC(O)[CH]S(C)(=O)=O + hydrogen atom, [H]	4.483
C-H	[CH2]S(=O)(=O)CC(O)CN(C)C + hydrogen atom, [H]	4.526
O-H	CN(C)CC([O])CS(C)(=O)=O + hydrogen atom, [H]	4.564

CN(C)CC(O)C[N+](=O)[O-]

bond	radicals formed	enthalpy of homolysis (eV)
C-N	[CH2]C(O)CN(C)C + O=[N+][O-]	2.682
C-C	[CH2]N(C)C + O=[N+]([O-])C[CH]O	3.396
C-N	methyl radical, [CH3] + C[N]CC(O)C[N+](=O)[O-]	3.398
C-N	C[N]C + [CH2]C(O)C[N+](=O)[O-]	3.517
C-C	CN(C)C[CH]O + [CH2][N+](=O)[O-]	3.711
C-H	CN(C)C[C](O)C[N+](=O)[O-] + hydrogen atom, [H]	3.927
C-H	CN(C)[CH]C(O)C[N+](=O)[O-] + hydrogen atom, [H]	4.027
C-H	[CH2]N(C)CC(O)C[N+](=O)[O-] + hydrogen atom, [H]	4.079
C-O	CN(C)C[CH]C[N+](=O)[O-] + hydroxyl radical, [OH]	4.176
C-H	CN(C)CC(O)[CH][N+](=O)[O-] + hydrogen atom, [H]	4.220
O-H	CN(C)CC([O])C[N+](=O)[O-] + hydrogen atom, [H]	4.555